Proton affinities (calculated, gas phase, 298.15 K, ±0.5 kcal/mol):

NC(Cc1ncns1)c1nnc(Nc2ncsn2)s1:

{"ion_formed": "NC(Cc1ncns1)c1n[nH+]c(Nc2ncsn2)s1", "atom": "N", "proton_affinity_kcal_per_mol": 231.7}
{"ion_formed": "NC(Cc1ncns1)c1[nH+]nc(Nc2ncsn2)s1", "atom": "N", "proton_affinity_kcal_per_mol": 231.3}
{"ion_formed": "[NH3+]C(Cc1ncns1)c1nnc(Nc2ncsn2)s1", "atom": "N", "proton_affinity_kcal_per_mol": 229.9}
{"ion_formed": "NC(Cc1[nH+]cns1)c1nnc(Nc2ncsn2)s1", "atom": "N", "proton_affinity_kcal_per_mol": 229.7}
{"ion_formed": "NC(Cc1nc[nH+]s1)c1nnc(Nc2ncsn2)s1", "atom": "N", "proton_affinity_kcal_per_mol": 222.8}
{"ion_formed": "NC(Cc1ncns1)c1nnc(Nc2ncs[nH+]2)s1", "atom": "N", "proton_affinity_kcal_per_mol": 220.9}
{"ion_formed": "NC(Cc1ncns1)c1nnc(Nc2nsc[nH+]2)s1", "atom": "N", "proton_affinity_kcal_per_mol": 219.1}
{"ion_formed": "NC(Cc1ncns1)c1nnc([NH2+]c2ncsn2)s1", "atom": "N", "proton_affinity_kcal_per_mol": 196.4}

CCC1CCC(c2ccc(OC)cc2)C1=O:

{"ion_formed": "CCC1CCC(c2ccc(OC)cc2)C1=[OH+]", "atom": "O", "proton_affinity_kcal_per_mol": 209.5}
{"ion_formed": "CCC1CCC(c2ccc([OH+]C)cc2)C1=O", "atom": "O", "proton_affinity_kcal_per_mol": 191.5}

CCc1c[nH]c(Br)n1:

{"ion_formed": "CCc1c[nH]c(Br)[nH+]1", "atom": "N", "proton_affinity_kcal_per_mol": 225.4}

CC1COC(F)C1:

{"ion_formed": "CC1C[OH+]C(F)C1", "atom": "O", "proton_affinity_kcal_per_mol": 188.6}

O=P(O)(O)Oc1cccc(C2CO2)c1:

{"ion_formed": "OP(O)(=[OH+])Oc1cccc(C2CO2)c1", "atom": "O", "proton_affinity_kcal_per_mol": 205.5}
{"ion_formed": "O=P(O)(O)[OH+]c1cccc(C2CO2)c1", "atom": "O", "proton_affinity_kcal_per_mol": 176.8}
{"ion_formed": "O=P(O)([OH2+])Oc1cccc(C2CO2)c1", "atom": "O", "proton_affinity_kcal_per_mol": 170.6}

C[Si](C)(C)CN:

{"ion_formed": "C[Si](C)(C)C[NH3+]", "atom": "N", "proton_affinity_kcal_per_mol": 223.5}

CCc1csnn1:

{"ion_formed": "CCc1csn[nH+]1", "atom": "N", "proton_affinity_kcal_per_mol": 211.8}
{"ion_formed": "CCc1cs[nH+]n1", "atom": "N", "proton_affinity_kcal_per_mol": 205.4}

COc1ncc(N)nn1:

{"ion_formed": "COc1ncc(N)n[nH+]1", "atom": "N", "proton_affinity_kcal_per_mol": 223.6}
{"ion_formed": "COc1ncc(N)[nH+]n1", "atom": "N", "proton_affinity_kcal_per_mol": 218.7}
{"ion_formed": "COc1nnc(N)c[nH+]1", "atom": "N", "proton_affinity_kcal_per_mol": 210.7}
{"ion_formed": "COc1ncc([NH3+])nn1", "atom": "N", "proton_affinity_kcal_per_mol": 198.4}
{"ion_formed": "C[OH+]c1ncc(N)nn1", "atom": "O", "proton_affinity_kcal_per_mol": 185.1}

COc1oc(C#N)c(NO)c1C(=O)NNC(=O)CF:

{"ion_formed": "COc1oc(C#N)c(NO)c1C(=[OH+])NNC(=O)CF", "atom": "O", "proton_affinity_kcal_per_mol": 209.8}
{"ion_formed": "COc1oc(C#[NH+])c(NO)c1C(=O)NNC(=O)CF", "atom": "N", "proton_affinity_kcal_per_mol": 209.1}
{"ion_formed": "COc1oc(C#N)c([NH2+]O)c1C(=O)NNC(=O)CF", "atom": "N", "proton_affinity_kcal_per_mol": 208.4}
{"ion_formed": "COc1oc(C#N)c(NO)c1C(=O)NNC(=[OH+])CF", "atom": "O", "proton_affinity_kcal_per_mol": 203.6}

CCCNC(=O)CC=O:

{"ion_formed": "CCCNC(=[OH+])CC=O", "atom": "O", "proton_affinity_kcal_per_mol": 216.2}